Computed conformers (isolated molecules, atoms numbered as in the SMILES, hydrogens last, from a machine-learned potential, ±0.4 kJ/mol):

N#CCOC(=O)OCCl

conformer	shape	energy above the lowest (kJ/mol)
1	C2-C3-O4-C5 -79°; C3-O4-C5-O6 -2°; O4-C5-O7-C8 175°; C5-O7-C8-Cl9 -83°	0.0
2	C2-C3-O4-C5 -180°; C3-O4-C5-O6 0°; O4-C5-O7-C8 -176°; C5-O7-C8-Cl9 83°	2.1
3	C2-C3-O4-C5 -79°; C3-O4-C5-O6 -2°; O4-C5-O7-C8 180°; C5-O7-C8-Cl9 -178°	8.8
4	C2-C3-O4-C5 180°; C3-O4-C5-O6 0°; O4-C5-O7-C8 -180°; C5-O7-C8-Cl9 179°	10.9
5	C2-C3-O4-C5 178°; C3-O4-C5-O6 -2°; O4-C5-O7-C8 -8°; C5-O7-C8-Cl9 -77°	14.3

N#CCOC(=O)OCOc1ccccc1

conformer	shape	energy above the lowest (kJ/mol)
1	C2-C3-O4-C5 -78°; C3-O4-C5-O6 -2°; O4-C5-O7-C8 174°; C5-O7-C8-O9 -80°; O7-C8-O9-C10 -76°	0.0
2	C2-C3-O4-C5 79°; C3-O4-C5-O6 2°; O4-C5-O7-C8 175°; C5-O7-C8-O9 -80°; O7-C8-O9-C10 -75°	1.6
3	C2-C3-O4-C5 -80°; C3-O4-C5-O6 -2°; O4-C5-O7-C8 -176°; C5-O7-C8-O9 80°; O7-C8-O9-C10 77°	1.6
4	C2-C3-O4-C5 -179°; C3-O4-C5-O6 0°; O4-C5-O7-C8 175°; C5-O7-C8-O9 -81°; O7-C8-O9-C10 -76°	1.6
5	C2-C3-O4-C5 -79°; C3-O4-C5-O6 -3°; O4-C5-O7-C8 180°; C5-O7-C8-O9 -178°; O7-C8-O9-C10 -79°	5.5